# Conformers, calculated (gas phase, atoms numbered as in the SMILES, hydrogens last, ±0.1 kcal/mol)

## C#C[C@]1(S(C)(=O)=O)C[C@H](O)[C@H](CN[C@H]2[C@H](F)[C@@H]2C(C)(C)C)N1

{"conformer": "1", "shape": "C2-C3-S4-C5 -45°; C8-C9-O10-H30 -170°; C9-C11-C12-N13 60°; C11-C12-N13-C14 -179°; C12-N13-C14-C15 88°; hydrogen bond O10-H···N13 2.05 Å", "energy_above_the_lowest_kcal_per_mol": 0.00}
{"conformer": "2", "shape": "C2-C3-S4-C5 -51°; C8-C9-O10-H30 -139°; C9-C11-C12-N13 -55°; C11-C12-N13-C14 -81°; C12-N13-C14-C15 -135°; hydrogen bond O10-H···N13 1.86 Å", "energy_above_the_lowest_kcal_per_mol": 1.36}
{"conformer": "3", "shape": "C2-C3-S4-C5 -50°; C8-C9-O10-H30 -66°; C9-C11-C12-N13 55°; C11-C12-N13-C14 170°; C12-N13-C14-C15 -154°", "energy_above_the_lowest_kcal_per_mol": 1.47}
{"conformer": "4", "shape": "C2-C3-S4-C5 -50°; C8-C9-O10-H30 -65°; C9-C11-C12-N13 68°; C11-C12-N13-C14 -170°; C12-N13-C14-C15 85°", "energy_above_the_lowest_kcal_per_mol": 2.14}

## C#C[C@]1(S(C)(=O)=O)C[C@H](O)[C@H](CN[C@@H]2[C@H](F)[C@@H]2C(C)(C)C)N1

{"conformer": "1", "shape": "C2-C3-S4-C5 59°; C8-C9-O10-H30 -152°; C9-C11-C12-N13 -64°; C11-C12-N13-C14 167°; C12-N13-C14-C15 -91°; hydrogen bond O10-H···N13 2.05 Å", "energy_above_the_lowest_kcal_per_mol": 0.00}
{"conformer": "2", "shape": "C2-C3-S4-C5 59°; C8-C9-O10-H30 -139°; C9-C11-C12-N13 -63°; C11-C12-N13-C14 -90°; C12-N13-C14-C15 -131°; hydrogen bond O10-H···N13 1.90 Å", "energy_above_the_lowest_kcal_per_mol": 0.51}
{"conformer": "3", "shape": "C2-C3-S4-C5 60°; C8-C9-O10-H30 178°; C9-C11-C12-N13 43°; C11-C12-N13-C14 68°; C12-N13-C14-C15 152°; hydrogen bond O10-H···N13 2.29 Å", "energy_above_the_lowest_kcal_per_mol": 0.62}
{"conformer": "4", "shape": "C2-C3-S4-C5 179°; C8-C9-O10-H30 -62°; C9-C11-C12-N13 -49°; C11-C12-N13-C14 176°; C12-N13-C14-C15 -89°; hydrogen bond O10-H···N13 2.27 Å", "energy_above_the_lowest_kcal_per_mol": 1.65}
{"conformer": "5", "shape": "C2-C3-S4-C5 61°; C8-C9-O10-H30 -177°; C9-C11-C12-N13 61°; C11-C12-N13-C14 73°; C12-N13-C14-C15 -102°; hydrogen bond O10-H···N13 2.19 Å", "energy_above_the_lowest_kcal_per_mol": 1.87}

## C#C[C@]1(S(N)(=O)=O)C[C@H]2CCC[C@@H]21

{"conformer": "1", "shape": "C2-C3-S4-N5 56°; C3-S4-N5-H15 68°", "energy_above_the_lowest_kcal_per_mol": 0.00}
{"conformer": "2", "shape": "C2-C3-S4-N5 -55°; C3-S4-N5-H15 -69°", "energy_above_the_lowest_kcal_per_mol": 0.22}
{"conformer": "3", "shape": "C2-C3-S4-N5 -60°; C3-S4-N5-H15 -127°", "energy_above_the_lowest_kcal_per_mol": 0.23}
{"conformer": "4", "shape": "C2-C3-S4-N5 -179°; C3-S4-N5-H15 -118°", "energy_above_the_lowest_kcal_per_mol": 2.14}

## C#C[C@]1(S(N)(=O)=O)C[C@@H]2CCC[C@H]21

{"conformer": "1", "shape": "C2-C3-S4-N5 55°; C3-S4-N5-H15 69°", "energy_above_the_lowest_kcal_per_mol": 0.00}
{"conformer": "2", "shape": "C2-C3-S4-N5 -53°; C3-S4-N5-H15 60°", "energy_above_the_lowest_kcal_per_mol": 0.42}
{"conformer": "3", "shape": "C2-C3-S4-N5 -178°; C3-S4-N5-H15 118°", "energy_above_the_lowest_kcal_per_mol": 4.02}